Proton affinities (calculated, gas phase, 298.15 K, ±0.5 kcal/mol)

COC(=O)C1C=CC=CC1=O:

ion formed: atom, proton affinity (kcal/mol)
COC(=O)C1C=CC=CC1=[OH+]: O, 215.9

Oc1ccc(S)s1:

Oc1ccc([SH2+])s1: S, 188.5

CS(=O)(=O)CC(=O)Cc1ccc(N)cc1:

CS(=O)(=O)CC(=O)Cc1ccc([NH3+])cc1: N, 211.7
CS(=O)(=O)CC(=[OH+])Cc1ccc(N)cc1: O, 207.6
CS(=O)(=[OH+])CC(=O)Cc1ccc(N)cc1: O, 205.8